Bonds broken and formed (calculated, gas phase, 298.15 K, bond dissociation enthalpies in kJ/mol, ±2 kJ/mol)

Cc1ccc(C=CC(C=O)CN)cc1 + N -> Cc1ccc(C=CN)cc1 + NCCC=O
Broken: C-C in Cc1ccc(C=CC(C=O)CN)cc1 387.4, N-H in N 448.6
Formed: C-N in Cc1ccc(C=CN)cc1 427.9, C-H in NCCC=O 386.8
ΔH = 836.0 - 814.7 = 21.3 kJ/mol

Cc1ccc(C=CCC=O)cc1 + OO -> Cc1ccc(C=C(O)CC=O)cc1 + O
Broken: C-H in Cc1ccc(C=CCC=O)cc1 455.0, O-O in OO 209.5
Formed: C-O in Cc1ccc(C=C(O)CC=O)cc1 460.7, H-O in O 496.4
ΔH = 664.5 - 957.1 = -292.6 kJ/mol